# Vibrations (calculated, gas phase, harmonic)

## C#C[C@H]1CC[C@H]2CO[C@](F)(Cl)N[C@@]2(C(C)C)C1, C13H19ClFNO

Harmonic vibrations (cm^-1): 43, 58, 87, 98, 126, 136, 168, 195, 214, 240, 242, 254, 266, 325, 337, 382, 387, 403, 410, 426, 440, 467, 476, 521, 532, 539, 578, 616, 644, 650, 662, 688, 774, 784, 813, 859, 892, 928, 937, 946, 951, 964, 972, 1012, 1019, 1037, 1056, 1077, 1114, 1123, 1128, 1153, 1155, 1163, 1193, 1213, 1222, 1236, 1275, 1290, 1318, 1322, 1324, 1336, 1353, 1365, 1372, 1376, 1394, 1397, 1411, 1415, 1430, 1477, 1488, 1495, 1502, 1502, 1510, 1514, 1519, 1528, 2169, 3029, 3034, 3034, 3041, 3043, 3048, 3049, 3063, 3073, 3088, 3101, 3107, 3117, 3118, 3126, 3127, 3130, 3463, 3591
Zero-point energy: 191.3 kcal/mol
Entropy at 298.15 K (vibrations below 60 cm^-1 counted as 60): 534.6 J/(mol K)
Rotational constants (GHz): 0.609, 0.326, 0.288

## C#C[C@H]1CC[C@@H]2CO[C@](F)(Cl)N[C@]2(C(C)C)C1, C13H19ClFNO

Harmonic vibrations (cm^-1): 57, 66, 82, 110, 118, 143, 194, 211, 223, 226, 254, 269, 296, 317, 328, 343, 348, 391, 421, 439, 456, 475, 492, 510, 520, 530, 584, 591, 645, 650, 652, 711, 754, 821, 848, 858, 899, 908, 934, 940, 959, 977, 980, 1005, 1021, 1046, 1057, 1079, 1098, 1117, 1125, 1134, 1152, 1178, 1196, 1210, 1224, 1230, 1266, 1288, 1302, 1314, 1330, 1338, 1361, 1367, 1371, 1392, 1399, 1403, 1409, 1410, 1426, 1479, 1488, 1496, 1500, 1504, 1508, 1516, 1520, 1524, 2171, 3005, 3033, 3035, 3036, 3039, 3056, 3059, 3064, 3081, 3082, 3095, 3104, 3112, 3115, 3118, 3124, 3135, 3462, 3587
Zero-point energy: 191.3 kcal/mol
Entropy at 298.15 K (vibrations below 60 cm^-1 counted as 60): 531.9 J/(mol K)
Rotational constants (GHz): 0.577, 0.333, 0.289

## C#C[C@H]1CC[C@@H]2CO[C@](F)(Cl)N[C@@]2(C(C)C)C1, C13H19ClFNO

Harmonic vibrations (cm^-1): 48, 66, 92, 110, 129, 140, 185, 214, 222, 235, 251, 270, 286, 305, 312, 351, 362, 400, 414, 436, 446, 475, 504, 511, 531, 549, 572, 583, 627, 650, 653, 676, 728, 810, 837, 881, 886, 920, 934, 953, 967, 981, 990, 995, 1004, 1042, 1054, 1090, 1103, 1116, 1127, 1163, 1169, 1179, 1188, 1211, 1215, 1261, 1271, 1287, 1297, 1313, 1326, 1349, 1357, 1367, 1372, 1396, 1401, 1404, 1410, 1424, 1433, 1484, 1490, 1496, 1500, 1504, 1510, 1517, 1530, 1541, 2172, 3027, 3032, 3036, 3037, 3040, 3047, 3051, 3056, 3061, 3080, 3098, 3103, 3113, 3120, 3120, 3124, 3151, 3461, 3576
Zero-point energy: 191.4 kcal/mol
Entropy at 298.15 K (vibrations below 60 cm^-1 counted as 60): 531.0 J/(mol K)
Rotational constants (GHz): 0.720, 0.283, 0.275